# Conformers, computed (isolated molecules, atoms numbered as in the SMILES, hydrogens last, ±0.004 eV)

## COC/N=C(/CCc1ccccc1)OC

conformer,shape,ΔE (eV)
1,C1-O2-C3-N4 66°; O2-C3-N4-C5 171°; N4-C5-C6-C7 71°; C5-C6-C7-C8 64°; C6-C7-C8-C9 90°,0.000
2,C1-O2-C3-N4 -66°; O2-C3-N4-C5 -179°; N4-C5-C6-C7 72°; C5-C6-C7-C8 64°; C6-C7-C8-C9 90°,0.005
3,C1-O2-C3-N4 -66°; O2-C3-N4-C5 176°; N4-C5-C6-C7 70°; C5-C6-C7-C8 63°; C6-C7-C8-C9 -86°,0.006
4,C1-O2-C3-N4 -66°; O2-C3-N4-C5 -173°; N4-C5-C6-C7 2°; C5-C6-C7-C8 -178°; C6-C7-C8-C9 -80°,0.013
5,C1-O2-C3-N4 -65°; O2-C3-N4-C5 -170°; N4-C5-C6-C7 17°; C5-C6-C7-C8 76°; C6-C7-C8-C9 73°,0.026

## C[C@@H]1N[C@@]2(O)CSC[C@@H](C#N)[C@@H]12

conformer,shape,ΔE (eV)
1,N3-C4-O5-H18 -41°,0.000
2,N3-C4-O5-H18 173°,0.101
3,N3-C4-O5-H18 168°,0.151
4,N3-C4-O5-H18 -71°,0.188
5,N3-C4-O5-H18 -58°,0.325

## C[C@@H]1N[C@@]2(O)CSC[C@H](C#N)[C@H]12

conformer,shape,ΔE (eV)
1,N3-C4-O5-H18 178°; N3 on C4 equatorial; O5 on C4 axial; C10 on C9 axial; C2 on C12 equatorial,0.000
2,N3-C4-O5-H18 11°,0.186
3,N3-C4-O5-H18 -179°; N3 on C4 equatorial; O5 on C4 axial; C10 on C9 axial; C2 on C12 equatorial,0.224
4,N3-C4-O5-H18 13°; N3 on C4 equatorial; O5 on C4 axial; C10 on C9 axial; C2 on C12 equatorial,0.279

## C[C@@H]1N[C@]2(O)CSC[C@@H](C#N)[C@@H]12

conformer,shape,ΔE (eV)
1,N3-C4-O5-H18 180°; N3 on C4 equatorial; O5 on C4 axial; C10 on C9 axial; C2 on C12 equatorial,0.000
2,N3-C4-O5-H18 53°,0.088
3,N3-C4-O5-H18 72°; N3 on C4 equatorial; O5 on C4 axial; C10 on C9 axial; C2 on C12 equatorial,0.171
4,N3-C4-O5-H18 177°; N3 on C4 equatorial; O5 on C4 axial; C10 on C9 axial; C2 on C12 equatorial,0.263
5,N3-C4-O5-H18 -18°; N3 on C4 equatorial; O5 on C4 axial; C10 on C9 axial; C2 on C12 equatorial,0.313

## C[C@@H]1N[C@]2(O)CSC[C@@H](C#N)[C@H]12

conformer,shape,ΔE (eV)
1,N3-C4-O5-H18 178°,0.000
2,N3-C4-O5-H18 32°,0.044
3,N3-C4-O5-H18 -31°,0.090
4,N3-C4-O5-H18 -177°,0.169

## NS(=O)(=O)[C@@H]1[C@@H]2CCCC[C@@]2(NO)N1C(=O)COC(F)(F)F

conformer,shape,ΔE (eV)
1,H23-N1-S2-O3 66°; N1-S2-C5-C6 -179°; C10-C11-N12-O13 74°; C11-N12-O13-H36 -132°; C11-N14-C15-O16 -162°; hydrogen bond N1-H···O16 2.04 Å; hydrogen bond N12-H···O3 1.94 Å,0.000
2,H23-N1-S2-O3 125°; N1-S2-C5-C6 160°; C10-C11-N12-O13 77°; C11-N12-O13-H36 -129°; C11-N14-C15-O16 150°; C5 on C6 equatorial; N12 on C11 axial; N14 on C11 equatorial; hydrogen bond N12-H···O4 1.96 Å,0.014
3,H23-N1-S2-O3 126°; N1-S2-C5-C6 -72°; C10-C11-N12-O13 57°; C11-N12-O13-H36 50°; C11-N14-C15-O16 6°; C5 on C6 equatorial; N12 on C11 axial; N14 on C11 equatorial; hydrogen bond N12-H···O3 2.05 Å; hydrogen bond O13-H···O16 1.95 Å,0.098
4,H23-N1-S2-O3 125°; N1-S2-C5-C6 -69°; C10-C11-N12-O13 57°; C11-N12-O13-H36 51°; C11-N14-C15-O16 4°; C5 on C6 equatorial; N12 on C11 axial; N14 on C11 equatorial; hydrogen bond N12-H···O3 2.04 Å; hydrogen bond O13-H···O16 1.95 Å,0.120